## Vibrations of CN(/C=C/c1ccc(C#N)cc1)CO, C11H12N2O (computed, gas phase, harmonic)

Harmonic vibrations (cm^-1): 32, 44, 71, 109, 129, 159, 172, 182, 240, 256, 288, 347, 354, 408, 446, 459, 492, 537, 550, 557, 598, 658, 733, 751, 811, 844, 856, 862, 917, 968, 976, 985, 1015, 1036, 1047, 1106, 1134, 1152, 1191, 1198, 1227, 1232, 1267, 1313, 1334, 1343, 1382, 1384, 1415, 1432, 1447, 1468, 1493, 1523, 1530, 1548, 1600, 1653, 1690, 2277, 3025, 3059, 3103, 3132, 3137, 3161, 3171, 3180, 3191, 3207, 3209, 3823
Zero-point energy: 132.4 kcal/mol
Entropy at 298.15 K (vibrations below 60 cm^-1 counted as 60): 484.5 J/(mol K)
Rotational constants (GHz): 2.364, 0.250, 0.231